## Calculated enthalpies of isomers of C6H11NO4 (gas phase, 298.15 K, ±0.2 kcal/mol)

isomer	ΔH relative to the lowest isomer listed (kcal/mol)
CO/C=N\OC(=O)CCOC	3.6
CO/C=N/OC(=O)CCOC	0.0